Acidities of Cc1ccc(C(Cl)CCS(C)(=O)=O)cc1, computed (isolated molecules, 298.15 K, ±0.03 eV):

ion formed: atom, deprotonation enthalpy (eV)
Cc1ccc(C(Cl)C[CH-]S(C)(=O)=O)cc1: C, 15.590
[CH2-]S(=O)(=O)CCC(Cl)c1ccc(C)cc1: C, 15.601